Geometry (computed, gas phase, Å, at the energy minimum):

24
C8H10F4N2
C 0.506 -0.935 0.296
H -2.049 -0.109 0.879
F -0.619 -3.539 -0.069
C -0.855 -1.213 -0.335
H -1.241 1.093 -1.658
H 1.207 -1.733 0.058
C -1.344 1.131 -0.571
H 2.804 1.674 0.054
C 0.019 1.514 0.040
H -2.422 -2.722 -0.312
H 0.399 -0.898 1.382
F 2.248 0.834 1.766
C 2.379 0.738 0.414
F -1.666 -2.436 1.504
H -0.098 1.643 1.118
N -1.829 -0.154 -0.110
C -1.465 -2.505 0.157
H -2.080 1.897 -0.338
H -0.736 -1.322 -1.417
F 3.271 -0.254 0.168
N 0.832 3.777 -1.000
C 0.474 2.787 -0.521
H 1.221 0.333 -1.292
C 1.045 0.398 -0.214
SMILES: N#C[C@H]1CN[C@H](C(F)F)C[C@@H]1C(F)F

24
C8H10F4N2
H -1.065 -2.059 -1.232
F 0.629 3.085 0.327
H 1.078 -1.099 -1.893
H -2.150 -1.058 1.621
C -1.252 -1.666 1.502
N 0.688 0.879 -1.418
C 0.224 0.288 0.968
H -0.628 0.969 1.048
F 2.247 2.231 1.527
C 1.211 0.840 -0.059
C -0.252 -1.093 0.526
C -0.822 -1.048 -0.902
H 0.594 -1.786 0.512
H 2.103 0.204 -0.073
F -1.635 -2.906 1.091
C -2.053 -0.251 -0.944
H -0.071 1.551 -1.468
N -2.992 0.424 -0.965
H -0.190 -0.341 -2.853
C 0.221 -0.424 -1.849
H 2.409 2.619 -0.423
F -0.671 -1.811 2.719
H 0.692 0.222 1.948
C 1.687 2.229 0.292
SMILES: N#C[C@H]1CN[C@@H](C(F)F)C[C@H]1C(F)F

13
C3H4ClF3O2
C 0.372 0.429 0.445
H -1.404 -1.491 0.692
F -0.475 -0.096 -2.877
Cl 0.841 2.127 0.682
O -0.855 -1.365 1.468
H -0.032 0.151 2.514
F 1.326 0.812 -2.118
H 1.281 -0.167 0.418
F 0.929 -1.256 -1.729
H -1.436 0.636 1.548
C 0.357 -0.057 -1.856
C -0.546 0.003 1.569
O -0.358 0.275 -0.757
SMILES: OC[C@H](Cl)OC(F)(F)F

51
C16H30BrNOS2
C 3.040 4.597 -2.948
C -4.590 -2.136 -1.041
S 1.755 4.128 -1.762
H -0.834 0.495 3.762
H -5.363 -1.417 -1.303
H -3.571 -2.377 1.836
C -1.802 -2.429 -0.382
C -2.773 -3.128 1.738
C -1.125 -1.402 1.702
H 0.508 1.663 -0.970
C 1.299 2.377 0.911
H 0.243 2.253 2.760
H 2.752 5.562 -3.356
C -0.740 -1.572 3.168
H 3.139 0.750 -2.404
H 1.700 0.138 2.268
H 0.633 -0.300 4.309
C 0.290 1.687 1.827
H -1.898 -0.611 1.649
H -0.061 -0.279 0.143
C 0.120 -0.756 1.100
H 2.271 2.396 1.413
H -3.167 -3.988 1.204
S -3.071 -1.175 -0.874
H -0.713 1.737 1.390
H 0.998 3.420 0.786
H 3.990 4.691 -2.412
H -4.510 -2.867 -1.841
H 3.386 2.647 -0.835
C 2.441 2.490 -1.366
H 1.864 0.722 -0.353
C 0.618 0.231 2.174
H -1.593 -1.762 3.815
H -1.994 -3.582 -2.179
H 1.762 1.552 -3.172
H 3.832 1.867 -4.493
H -0.891 -1.980 -0.769
C 3.667 2.446 -3.588
O 3.174 3.704 -4.017
H -2.488 -3.461 2.732
H -0.041 -2.405 3.257
C 1.475 1.738 -0.461
H -1.144 -4.400 -0.853
C -0.071 -0.234 3.481
H 4.634 2.589 -3.088
H -4.869 -2.627 -0.113
C 2.708 1.724 -2.656
C -1.981 -3.752 -1.104
N -1.606 -2.604 1.045
Br 1.500 -2.099 0.705
H -2.904 -4.261 -0.834
SMILES: CS[C@H](C)N(C)[C@H]1CC[C@H](CCC[C@H]2CCOCS2)[C@H]1Br